**Deprotonation enthalpies of CC1CCCC1N (computed, isolated molecules, 298.15 K, machine-learned potential, ±1.8 kJ/mol)**

ion formed: atom | deprotonation enthalpy (kJ/mol)
CC1CCCC1[NH-]: N | 1645